Distorted molecules: calculated positions (Å) and forces (eV/Å, ±0.009); atoms in the order of the SMILES, hydrogens last

## FC(F)[C@@H]1C[C@H]1OC(F)(F)F

Energy above the relaxed shape: 2.580 eV

Positions:
F1 -2.391 2.183 -0.284
C2 -1.501 0.978 -0.649
F3 -0.966 1.382 -1.848
C4 -0.578 0.743 0.345
C5 0.710 1.435 0.177
C6 0.650 0.049 -0.223
O7 1.308 -0.774 0.655
C8 0.889 -2.153 0.562
F9 -0.409 -2.271 0.855
F10 1.361 -2.897 1.538
F11 0.970 -2.750 -0.759
H12 -2.393 0.356 -0.933
H13 -0.862 0.356 1.272
H14 1.154 1.633 1.003
H15 1.072 2.220 -0.592
H16 0.876 -0.248 -1.194

Forces:
F1 1.831 -1.626 -0.119
C2 -6.816 3.267 -3.701
F3 0.186 -0.472 0.912
C4 2.060 -0.815 -0.960
C5 -0.050 1.829 -5.190
C6 0.431 0.045 0.903
O7 0.541 -4.865 0.907
C8 -2.047 0.526 -0.450
F9 -1.044 1.043 -1.062
F10 2.437 0.389 -1.186
F11 0.865 1.675 3.311
H12 1.557 -0.355 0.756
H13 -0.523 -0.102 1.227
H14 2.911 0.877 5.367
H15 -1.693 -1.397 1.046
H16 -0.644 -0.018 -1.758

## C=CC/C=C/[C@@H](O)C(=O)OC

Energy above the relaxed shape: 1.091 eV

Positions:
C1 -2.826 -2.071 0.291
C2 -1.620 -2.380 0.057
C3 -0.968 -2.164 -1.253
C4 0.235 -1.259 -1.284
C5 0.618 -0.554 -0.146
C6 1.787 0.319 -0.038
O7 2.589 0.301 -1.312
C8 1.337 1.682 0.175
O9 1.498 2.674 -0.582
O10 0.810 1.897 1.368
C11 0.298 3.189 1.721
H12 -3.492 -1.502 -0.429
H13 -3.345 -2.357 1.215
H14 -1.085 -2.976 0.780
H15 -0.711 -3.119 -1.723
H16 -1.714 -1.678 -1.980
H17 0.934 -1.171 -2.108
H18 0.082 -0.639 0.753
H19 2.490 0.025 0.731
H20 2.487 1.197 -1.701
H21 -0.409 3.498 0.945
H22 1.211 3.883 1.684
H23 -0.070 3.086 2.673

Forces:
C1 -5.638 1.721 0.649
C2 3.543 -1.422 -0.914
C3 -0.374 1.256 -2.169
C4 1.303 1.303 3.232
C5 -0.831 -2.158 -2.792
C6 2.228 -0.586 -3.377
O7 -1.067 0.545 1.404
C8 0.221 5.979 -0.461
O9 -0.255 -3.002 0.854
O10 -0.527 -1.684 0.828
C11 2.958 1.051 -3.203
H12 1.070 -0.742 0.773
H13 0.385 0.183 -0.320
H14 0.288 0.041 0.165
H15 0.034 0.001 0.127
H16 0.731 -0.783 0.970
H17 -0.483 -0.189 -0.273
H18 -0.904 -0.153 0.991
H19 -0.087 -0.077 0.386
H20 -0.018 -0.601 0.469
H21 -0.005 0.085 0.479
H22 -1.557 -0.632 0.198
H23 -1.012 -0.138 1.983